## Bonds broken and formed (computed, gas phase, 298.15 K, bond dissociation enthalpies in kJ/mol, from a machine-learned potential, ±2 kJ/mol)

C#Cc1c[nH]c2cc(Cl)ccc12 + ClCl → C#Cc1c[nH]c2cc(Cl)cc(Cl)c12 + Cl: ΔH -114 kJ/mol
  broken: C-H in C#Cc1c[nH]c2cc(Cl)ccc12 478, Cl-Cl in ClCl 242
  formed: C-Cl in C#Cc1c[nH]c2cc(Cl)cc(Cl)c12 403, H-Cl in Cl 431